Calculated positions (pm) and forces (nN, ±0.014), one bond to hydrogen stretched or pressed. Atoms in the order of the SMILES, hydrogens last

molecule,bond,relaxed length (pm),length (pm),"force on H, away from its neighbour (nN)",energy above the relaxed shape (zJ)
C=C(CO/C=C/CN)C1CCC1,C3–H16,109.2,100.4,5.906,24
CS[C@@H]1CCC=C1[SiH3],C1–H9,108.8,95.7,10.336,59
NS(=O)(=O)CCc1ccccc1,C12–H23,108.2,129.8,-6.691,88
CC[C@@H]1C(=O)NC(=O)[C@H]1Br,N6–H17,100.7,120.9,-7.990,98
C=C[C@@H](F)O/C=C\c1ccc(C)cc1,C13–H26,108.2,140.8,-7.540,166
CC(=O)C/C=C/C=C/CCO,C6–H18,108.6,95.6,10.456,60
CC(=O)CC1C=CNC=C1,C9–H20,108.0,129.5,-6.736,89

C=C(CO/C=C/CN)C1CCC1

atom,x (pm),y (pm),z (pm),Fx (nN),Fy (nN),Fz (nN)
C1,192.6,-177.8,-125.7,-0.017,0.022,0.023
C2,81.1,-110.5,-96.8,-0.113,-0.006,-0.099
C3,78.5,-12.1,16.0,-4.731,0.210,-2.969
O4,-30.4,-44.9,101.5,-0.168,0.010,0.126
C5,-50.0,38.7,206.3,-0.018,-0.116,-0.065
C6,20.4,147.2,239.5,0.019,0.047,0.012
C7,-15.1,228.1,360.0,0.044,0.025,0.006
N8,97.4,229.8,454.0,-0.019,0.013,-0.067
C9,-46.0,-123.2,-174.0,0.058,-0.003,-0.033
C10,-49.1,-193.3,-311.4,-0.038,0.011,0.025
C11,-153.7,-88.8,-356.2,0.049,-0.004,0.015
C12,-103.8,3.3,-242.8,0.066,0.011,-0.024
H13,282.0,-166.0,-66.0,0.021,0.005,0.008
H14,197.3,-246.0,-209.3,-0.002,-0.005,0.001
H15,63.4,89.5,-22.4,-0.091,-0.016,-0.083
H16,164.5,-14.0,67.8,5.052,-0.152,3.055
H17,-135.2,6.7,264.9,0.003,0.004,-0.004
H18,106.9,178.9,183.0,0.005,-0.003,0.002
H19,-108.0,189.1,403.1,-0.022,-0.007,0.007
H20,-34.3,331.6,331.0,-0.001,-0.008,0.005
H21,115.7,135.8,486.4,0.008,-0.034,0.028
H22,74.9,285.6,535.2,-0.004,0.016,0.020
H23,-123.0,-165.4,-109.3,-0.023,-0.012,0.021
H24,45.0,-178.9,-364.5,0.019,0.008,-0.008
H25,-76.5,-298.5,-314.5,-0.002,-0.010,-0.004
H26,-147.6,-51.5,-458.1,-0.006,0.008,-0.026
H27,-255.0,-123.4,-336.8,-0.028,-0.017,0.002
H28,-23.2,68.2,-277.4,-0.030,-0.024,0.006
H29,-176.8,62.2,-187.9,-0.027,0.025,0.023

CS[C@@H]1CCC=C1[SiH3]

atom,x (pm),y (pm),z (pm),Fx (nN),Fy (nN),Fz (nN)
C1,-186.6,81.0,-108.4,6.582,-6.463,3.561
S2,-25.4,140.8,-161.0,0.108,-0.054,0.038
C3,83.7,20.7,-78.4,0.010,0.029,-0.031
C4,62.1,-127.0,-118.3,0.005,0.020,0.020
C5,-7.1,-193.3,2.1,-0.019,-0.050,-0.008
C6,14.9,-94.7,113.4,0.012,0.030,0.001
C7,64.9,22.6,71.5,0.008,-0.022,-0.007
Si8,93.0,171.9,178.1,0.016,-0.010,0.006
H9,-251.1,143.0,-142.5,-6.931,6.715,-3.701
H10,-207.4,-17.6,-149.6,0.116,-0.089,0.088
H11,-193.8,78.4,0.2,0.114,-0.123,0.024
H12,182.9,56.1,-107.3,-0.013,-0.011,0.009
H13,5.4,-135.9,-210.7,-0.010,-0.004,-0.010
H14,159.3,-173.4,-134.6,0.014,-0.002,-0.002
H15,34.8,-291.3,25.0,-0.003,0.019,-0.003
H16,-114.2,-208.0,-14.5,0.011,0.002,0.011
H17,-10.2,-116.9,216.4,-0.008,-0.002,-0.001
H18,102.4,127.7,318.8,-0.006,0.008,-0.007
H19,218.6,239.0,139.0,-0.003,0.003,0.004
H20,-17.8,268.5,165.9,-0.002,0.000,0.003

NS(=O)(=O)CCc1ccccc1

atom,x (pm),y (pm),z (pm),Fx (nN),Fy (nN),Fz (nN)
N1,-133.7,96.1,-153.5,-0.032,0.009,-0.005
S2,-89.8,-38.6,-234.3,0.076,0.038,-0.063
O3,-201.4,-73.1,-316.2,0.014,-0.008,0.013
O4,39.5,-12.9,-289.1,-0.086,-0.028,0.009
C5,-70.7,-171.0,-116.4,-0.006,-0.032,-0.037
C6,57.2,-163.5,-33.4,-0.003,-0.056,0.057
C7,63.8,-42.9,56.6,0.221,-0.137,-0.407
C8,-18.0,-34.3,169.4,0.018,0.107,0.071
C9,-17.1,79.4,249.3,-0.062,-0.043,0.046
C10,66.0,186.3,217.4,-0.052,-0.067,0.021
C11,148.7,178.3,105.9,0.307,0.120,-0.303
C12,147.7,64.2,26.1,3.489,-0.281,-4.794
H13,-227.6,92.1,-116.9,0.012,-0.008,-0.009
H14,-64.7,128.7,-87.2,0.025,0.003,0.014
H15,-160.6,-171.8,-54.8,-0.027,0.006,0.018
H16,-71.3,-260.8,-178.3,0.004,0.009,0.014
H17,62.4,-254.4,26.8,-0.012,0.019,-0.013
H18,142.5,-163.9,-101.0,-0.002,0.027,0.013
H19,-82.8,-117.4,194.8,0.026,0.019,-0.026
H20,-81.0,84.5,336.4,0.034,0.003,-0.038
H21,66.8,274.9,279.4,0.015,-0.009,-0.028
H22,214.0,260.7,80.8,-0.045,-0.034,0.031
H23,223.1,57.6,-79.3,-3.917,0.337,5.414

CC[C@@H]1C(=O)NC(=O)[C@H]1Br

atom,x (pm),y (pm),z (pm),Fx (nN),Fy (nN),Fz (nN)
C1,-198.9,129.7,-31.0,-0.039,0.018,-0.039
C2,-49.8,133.0,-1.1,0.056,0.022,-0.037
C3,1.2,0.0,53.1,-0.001,-0.059,-0.040
C4,147.3,9.3,94.5,0.364,0.056,0.135
O5,196.8,90.6,168.2,-0.066,0.031,0.002
N6,216.1,-93.2,31.7,7.221,-1.118,0.953
C7,139.4,-172.2,-51.9,0.322,-0.070,0.014
O8,179.2,-265.1,-116.5,-0.039,-0.090,-0.077
C9,-1.9,-114.9,-48.0,0.007,0.040,0.012
Br10,-127.5,-255.0,-3.6,-0.010,-0.001,0.001
H11,-223.4,53.7,-105.3,0.005,0.004,0.016
H12,-256.0,107.2,59.0,0.002,0.000,0.006
H13,-232.6,225.8,-69.5,0.011,-0.033,0.018
H14,6.4,158.5,-91.4,-0.016,-0.010,0.021
H15,-27.2,210.0,72.6,-0.001,0.005,0.014
H16,-55.3,-26.8,142.5,0.001,-0.004,0.025
H17,334.6,-111.4,47.2,-7.831,1.211,-1.027
H18,-29.0,-82.1,-148.0,0.015,-0.003,0.004

C=C[C@@H](F)O/C=C\c1ccc(C)cc1

atom,x (pm),y (pm),z (pm),Fx (nN),Fy (nN),Fz (nN)
C1,283.7,400.0,-87.6,0.020,0.032,-0.057
C2,261.0,302.0,-0.9,0.004,-0.015,0.036
C3,304.8,162.3,-26.3,0.010,0.033,0.029
F4,401.0,126.4,66.7,-0.008,0.000,-0.009
O5,195.7,78.0,-11.8,-0.011,-0.045,-0.011
C6,218.4,-51.6,-50.4,-0.025,0.003,0.003
C7,123.7,-145.9,-50.5,-0.006,0.014,0.020
C8,-17.2,-137.3,-12.9,-0.113,0.159,0.054
C9,-80.3,-20.1,31.5,0.068,0.039,0.004
C10,-215.0,-20.7,64.5,0.170,-0.089,-0.069
C11,-292.2,-136.7,55.0,-0.523,-0.518,0.000
C12,-437.9,-134.9,91.2,-0.080,0.033,-0.001
C13,-229.6,-253.0,11.0,-3.300,-5.383,-0.497
C14,-94.7,-253.2,-22.3,-0.211,-0.641,-0.119
H15,252.4,501.4,-67.7,-0.008,-0.019,0.003
H16,334.5,381.2,-181.3,-0.008,0.004,0.022
H17,210.6,318.9,93.3,-0.002,-0.004,-0.002
H18,351.0,150.2,-124.6,0.013,-0.008,-0.018
H19,320.1,-73.9,-79.9,-0.010,0.006,0.004
H20,157.9,-243.1,-83.3,0.017,-0.036,-0.017
H21,-23.6,71.3,40.1,-0.020,-0.025,-0.005
H22,-261.4,71.0,98.4,-0.037,-0.016,0.012
H23,-452.1,-104.5,194.8,0.005,0.013,0.011
H24,-492.8,-64.5,28.6,0.013,0.013,0.010
H25,-482.6,-233.3,78.3,0.066,0.025,0.000
H26,-304.0,-372.0,0.2,3.972,6.382,0.583
H27,-48.4,-344.9,-56.4,0.001,0.044,0.017

CC(=O)C/C=C/C=C/CCO

atom,x (pm),y (pm),z (pm),Fx (nN),Fy (nN),Fz (nN)
C1,233.1,442.9,74.1,-0.048,0.033,0.004
C2,195.7,302.1,112.3,0.006,-0.044,0.040
O3,187.9,266.5,227.6,0.001,0.016,-0.023
C4,170.0,206.8,-3.3,-0.056,0.005,-0.020
C5,108.6,77.5,38.2,0.126,-0.210,0.252
C6,-2.8,27.2,-16.3,4.642,-5.075,7.246
C7,-62.1,-99.2,23.9,0.143,-0.074,0.162
C8,-174.7,-149.0,-29.2,0.020,0.030,0.004
C9,-234.7,-280.8,8.0,0.034,-0.011,-0.035
C10,-216.7,-382.7,-104.1,-0.042,-0.031,0.052
O11,-80.2,-410.9,-128.5,0.033,0.003,-0.005
H12,268.0,497.1,161.4,-0.002,-0.002,0.006
H13,145.5,493.1,32.8,0.021,-0.014,0.009
H14,309.6,442.6,-3.4,0.028,0.005,-0.025
H15,108.7,257.3,-78.3,0.007,0.030,-0.018
H16,267.5,190.2,-50.4,0.009,-0.003,-0.016
H17,158.0,23.7,118.3,0.020,0.042,-0.017
H18,-47.2,75.6,-85.8,-4.865,5.294,-7.591
H19,-11.6,-154.4,102.5,-0.024,-0.028,0.013
H20,-224.4,-92.9,-107.8,-0.025,-0.002,-0.022
H21,-341.5,-269.3,27.7,-0.040,-0.006,0.006
H22,-187.6,-319.3,98.5,0.005,0.007,0.009
H23,-265.6,-346.5,-195.2,-0.011,0.005,-0.019
H24,-262.7,-477.4,-76.6,0.014,0.035,-0.015
H25,-34.6,-326.8,-136.9,0.003,-0.003,0.003

CC(=O)CC1C=CNC=C1

atom,x (pm),y (pm),z (pm),Fx (nN),Fy (nN),Fz (nN)
C1,-222.6,-229.8,-83.5,0.047,-0.018,0.005
C2,-151.9,-99.9,-112.9,-0.015,-0.024,0.019
O3,-205.6,-11.0,-175.3,0.012,0.012,-0.007
C4,-10.6,-87.5,-60.2,0.016,0.018,-0.021
C5,44.3,55.6,-62.4,0.026,-0.036,0.052
C6,190.6,56.8,-26.9,0.071,-0.025,-0.011
C7,234.6,95.9,93.3,-0.068,-0.001,-0.118
N8,148.5,143.2,191.9,-0.195,0.175,0.267
C9,20.2,180.0,152.0,-3.019,3.341,3.974
C10,-31.1,144.0,33.8,-0.270,0.227,0.195
H11,-247.4,-233.0,22.7,-0.002,0.000,0.004
H12,-313.6,-237.0,-142.1,-0.027,0.002,-0.014
H13,-157.3,-314.7,-103.8,-0.015,0.021,0.002
H14,-6.1,-128.3,41.1,-0.003,0.004,0.009
H15,52.1,-152.9,-121.9,0.000,0.003,-0.002
H16,30.3,93.3,-164.0,-0.009,0.017,0.021
H17,262.5,21.2,-99.3,-0.016,0.007,0.017
H18,339.0,92.8,120.3,0.000,0.006,0.021
H19,189.8,196.2,266.2,-0.012,0.009,0.011
H20,-45.9,251.6,237.3,3.457,-3.727,-4.419
H21,-131.0,175.6,7.7,0.019,-0.015,-0.007